## Bond lengths and angles, calculated (isolated molecules, atoms numbered as in the SMILES, hydrogens last)

### C[Si](C)(C)[C@H]1C[C@H](Cl)CCS1

{"bond": "C1-Si2", "length_angstrom": 1.867}
{"bond": "Si2-C3", "length_angstrom": 1.869}
{"bond": "Si2-C4", "length_angstrom": 1.864}
{"bond": "Si2-C5", "length_angstrom": 1.893}
{"bond": "C5-C6", "length_angstrom": 1.528}
{"bond": "C6-C7", "length_angstrom": 1.523}
{"bond": "C7-Cl8", "length_angstrom": 1.806}
{"bond": "C7-C9", "length_angstrom": 1.521}
{"bond": "C9-C10", "length_angstrom": 1.520}
{"bond": "C10-S11", "length_angstrom": 1.808}
{"bond": "S11-C5", "length_angstrom": 1.810}

{"angle": "C1-Si2-C3", "value_degrees": 110.1}
{"angle": "C1-Si2-C4", "value_degrees": 110.5}
{"angle": "C1-Si2-C5", "value_degrees": 109.5}
{"angle": "C3-Si2-C4", "value_degrees": 110.2}
{"angle": "C3-Si2-C5", "value_degrees": 107.7}
{"angle": "C4-Si2-C5", "value_degrees": 108.8}
{"angle": "Si2-C5-C6", "value_degrees": 113.0}
{"angle": "Si2-C5-S11", "value_degrees": 109.1}
{"angle": "C6-C5-S11", "value_degrees": 111.1}
{"angle": "C5-C6-C7", "value_degrees": 114.3}
{"angle": "C6-C7-Cl8", "value_degrees": 109.5}
{"angle": "C6-C7-C9", "value_degrees": 114.0}
{"angle": "Cl8-C7-C9", "value_degrees": 109.6}
{"angle": "C7-C9-C10", "value_degrees": 113.5}

### CC[C@H](O)C(=O)OCC(C)=O

{"bond": "C1-C2", "length_angstrom": 1.520}
{"bond": "C2-C3", "length_angstrom": 1.528}
{"bond": "C3-O4", "length_angstrom": 1.407}
{"bond": "C3-C5", "length_angstrom": 1.509}
{"bond": "C5=O6", "length_angstrom": 1.206}
{"bond": "C5-O7", "length_angstrom": 1.340}
{"bond": "O7-C8", "length_angstrom": 1.417}
{"bond": "C8-C9", "length_angstrom": 1.521}
{"bond": "C9-C10", "length_angstrom": 1.502}
{"bond": "C9=O11", "length_angstrom": 1.206}

{"angle": "C1-C2-C3", "value_degrees": 111.1}
{"angle": "C2-C3-O4", "value_degrees": 111.7}
{"angle": "C2-C3-C5", "value_degrees": 109.7}
{"angle": "O4-C3-C5", "value_degrees": 109.1}
{"angle": "C3-C5-O6", "value_degrees": 123.6}
{"angle": "C3-C5-O7", "value_degrees": 112.5}
{"angle": "O6-C5-O7", "value_degrees": 123.9}
{"angle": "C5-O7-C8", "value_degrees": 114.0}
{"angle": "O7-C8-C9", "value_degrees": 111.5}
{"angle": "C8-C9-C10", "value_degrees": 115.2}
{"angle": "C8-C9-O11", "value_degrees": 121.2}
{"angle": "C10-C9-O11", "value_degrees": 123.6}